Binding of pairs of molecules, calculated (isolated molecules, best geometry found, against the relaxed molecules far apart, from a machine-learned potential, ±0.1 kcal/mol)

pair: binding energy (kcal/mol)
- CNC with ClC(Cl)Cl: 6.8